Enthalpies of isomers, computed (gas phase, 298.15 K, ±1.1 kJ/mol)

**C13H14O**

isomer	enthalpy above the lowest of these (kJ/mol)
C=CCC(=O)/C=C/c1ccc(C)cc1	0
C=CCC(=O)/C=C\c1ccc(C)cc1	15

**C13H14N2O3**

isomer	enthalpy above the lowest of these (kJ/mol)
C#C[C@]1(CC)C[C@H]1/C(O)=C(/C(=O)O)c1cc[nH]n1	0
C#C[C@]1(CC)C[C@@H]1/C(O)=C(/C(=O)O)c1cc[nH]n1	13
C#C[C@]1(CC)C[C@H]1/C(O)=C(\C(=O)O)c1cc[nH]n1	21
C#C[C@]1(CC)C[C@@H]1/C(O)=C(\C(=O)O)c1cc[nH]n1	28